Computed enthalpies of isomers (isolated molecules, 298.15 K)

**C16H16ClNO2S (±0.04 eV)**

isomer: relative enthalpy (eV)
C#C[C@@]1(C#Cc2ccc(S(C)(=O)=O)c(Cl)c2)CCCNC1: 3.175
C[C@@]12CC[C@]1(O)CO[C@]2(Cl)Sc1cccc2ccncc12: 0.000

**C8H10O3 (±0.009 eV)**

O[C@@H](C[C@@H]1CO1)c1ccco1: 0.014
O[C@@H](C[C@H]1CO1)c1ccco1: 0.000

**C9H14O3 (±0.01 eV)**

C=CO[C@@H](/C=C\C(=O)OC)CC: 0.016
C=CO[C@@H](/C=C/C(=O)OC)CC: 0.000

**C8H11ClN2O2S2 (±0.011 eV)**

COC(=O)[C@@H]1N(C)CSC[C@]1(Cl)SC#N: 0.022
COC(=O)[C@@H]1N(C)CSC[C@@]1(Cl)SC#N: 0.000

**C12H8BrNO2 (±0.03 eV)**

O=[N+]([O-])c1ccc(-c2ccc(Br)cc2)cc1: 3.188
O=C(O)c1cc(-c2ccccc2)cc(Br)n1: 0.000

**C9H10 (±0.018 eV)**

C#CCC1=C[C@@H]1C(=C)C: 4.130
C#CCC=C=CC1CC1: 3.761
C#CC[C@@H]1C[C@H]1CC#C: 3.755
C#CC=C=CCC(=C)C: 3.308
C=CCCC#CC#CC: 3.109
C#C/C(=C\C=C)C1CC1: 2.950
C#C/C=C(\C=C)C1CC1: 2.936
allylbenzene, C=CCc1ccccc1: 0.000

**C6H12O2S (±0.008 eV)**

C=C(C)[C@@H](O)C[S@@](C)=O: 0.014
C=C(C)[C@@H](O)C[S@](C)=O: 0.000

**C11H11NO4 (±0.011 eV)**

CC(=O)C[C@@H]1C(=O)NC(=O)[C@H]1c1ccco1: 0.000
CC(=O)C[C@@H]1C(=O)NC(=O)[C@@H]1c1ccco1: 0.000